## Computed deprotonation enthalpy by substituent (isolated molecules, 298.15 K, from a machine-learned potential, ±0.03 eV)

substituent: molecule, product, deprotonation enthalpy (eV)
- formyl: O=Cc1ccc(Cc2ccccc2)[nH]1, O=Cc1ccc(Cc2ccccc2)[n-]1, 14.823
- ethynyl: C#Cc1ccc(Cc2ccccc2)[nH]1, C#Cc1ccc(Cc2ccccc2)[n-]1, 15.029
- tert-butyl: CC(C)(C)c1ccc(Cc2ccccc2)[nH]1, CC(C)(C)c1ccc(Cc2ccccc2)[n-]1, 15.259
- ethyl: CCc1ccc(Cc2ccccc2)[nH]1, CCc1ccc(Cc2ccccc2)[n-]1, 15.332
- methoxycarbonyl: COC(=O)c1ccc(Cc2ccccc2)[nH]1, COC(=O)c1ccc(Cc2ccccc2)[n-]1, 15.003
- cyano: N#Cc1ccc(Cc2ccccc2)[nH]1, N#Cc1ccc(Cc2ccccc2)[n-]1, 14.583
- H: c1ccc(Cc2ccc[nH]2)cc1, c1ccc(Cc2ccc[n-]2)cc1, 15.372
- isopropyl: CC(C)c1ccc(Cc2ccccc2)[nH]1, CC(C)c1ccc(Cc2ccccc2)[n-]1, 15.301